**Effects of one substituent, computed (isolated molecules, 298.15 K, machine-learned potential, ±1.9 kJ/mol)**

Bond dissociation enthalpy:

| substituent | molecule | product | bond dissociation enthalpy (kJ/mol) |
| --- | --- | --- | --- |
| phenyl | CC(C)C(F)Cc1ccccc1 | CC(C)[CH]F + [CH2]c1ccccc1 | 332 |
| bromo | CC(C)C(F)CBr | CC(C)[CH]F + [CH2]Br | 378 |
| allyl | C=CCCC(F)C(C)C | [CH2]CC=C + CC(C)[CH]F | 382 |
| aminomethyl | CC(C)C(F)CCN | CC(C)[CH]F + [CH2]CN | 383 |
| H | CC(C)C(C)F | CC(C)[CH]F + [CH3] | 385 |
| benzyl | CC(C)C(F)CCc1ccccc1 | CC(C)[CH]F + [CH2]Cc1ccccc1 | 387 |

Proton affinity:

| substituent | molecule | product | proton affinity (kJ/mol) |
| --- | --- | --- | --- |
| trifluoromethyl | FC(F)(F)c1ccnc(Br)n1 | FC(F)(F)c1cc[nH+]c(Br)n1 | 841 |
| fluoro | Fc1ccnc(Br)n1 | Fc1cc[nH+]c(Br)n1 | 858 |
| acetyl | CC(=O)c1ccnc(Br)n1 | CC(=O)c1cc[nH+]c(Br)n1 | 866 |
| methoxycarbonyl | COC(=O)c1ccnc(Br)n1 | COC(=O)c1cc[nH+]c(Br)n1 | 872 |
| H | Brc1ncccn1 | Brc1nccc[nH+]1 | 873 |
| ethynyl | C#Cc1ccnc(Br)n1 | C#Cc1cc[nH+]c(Br)n1 | 881 |
| 4-pyridyl | Brc1nccc(-c2ccncc2)n1 | Brc1nc(-c2ccncc2)cc[nH+]1 | 887 |
| ethyl | CCc1ccnc(Br)n1 | CCc1cc[nH+]c(Br)n1 | 897 |
| aminomethyl | NCc1ccnc(Br)n1 | NCc1cc[nH+]c(Br)n1 | 905 |